Computed positions (Å), relaxed molecules. Atoms in no particular order

18
C6H9F2N
C -2.118 -0.283 -2.499
C 1.801 -0.138 1.816
H -1.387 -1.147 -0.630
H -1.905 0.555 -3.163
F -3.422 -0.176 -2.101
H 0.555 -1.331 0.569
H -0.103 1.320 -1.959
H 1.162 1.454 -0.061
H 2.765 -0.378 1.382
C 0.614 -0.299 0.922
H 0.767 0.531 3.523
C 1.721 0.283 3.076
H -0.309 -0.088 1.475
N 0.747 0.556 -0.242
F -2.062 -1.428 -3.245
H 2.602 0.381 3.694
C -1.212 -0.351 -1.339
C -0.216 0.539 -1.216

Bonds of each atom but hydrogen, with their lengths:
C1: H4 1.090, F5 1.368, F15 1.368, C17 1.473
C2: H9 1.084, C10 1.495, C12 1.331
F5: C1 1.368
C10: C2 1.495, H6 1.092, H13 1.096, N14 1.450
C12: C2 1.331, H11 1.082, H16 1.081
N14: H8 1.006, C10 1.450, C18 1.370
F15: C1 1.368
C17: C1 1.473, H3 1.080, C18 1.341
C18: H7 1.084, N14 1.370, C17 1.341

Double bonds: C2=C12, C17=C18

SMILES: C=CCN/C=C/C(F)F

Atoms in the order of the SMILES: C12, C2, C10, N14, C18, C17, C1, F5, F15


20
C4H10O5S
C 0.618 1.453 1.990
H 1.304 2.791 0.462
H 1.007 2.081 2.788
H -2.518 -1.771 -1.540
C -1.650 -2.155 -2.069
O 0.347 -2.701 0.177
H 0.753 0.413 2.293
H 1.439 1.170 -1.382
H -1.193 0.969 1.515
H -1.484 -3.202 -1.827
O -0.755 1.759 1.848
O -0.482 -1.384 -1.715
H 2.456 1.517 0.870
O -1.190 -0.823 0.539
H -1.763 -2.024 -3.137
S -0.115 -1.417 -0.188
C 1.397 1.732 0.712
C 0.890 0.949 -0.471
O 1.109 -0.479 -0.227
H -0.171 1.123 -0.635

Bonds of each atom but hydrogen, with their lengths:
C1: H3 1.087, H7 1.092, O11 1.414, C17 1.522
C5: H4 1.087, H10 1.087, O12 1.444, H15 1.082
O6: S16 1.413
O11: C1 1.414, H9 0.963
O12: C5 1.444, S16 1.571
O14: S16 1.427
S16: O6 1.413, O12 1.571, O14 1.427, O19 1.543
C17: C1 1.522, H2 1.092, H13 1.092, C18 1.507
C18: H8 1.086, C17 1.507, O19 1.465, H20 1.088
O19: S16 1.543, C18 1.465

Double bonds: O6=S16, O14=S16

SMILES: COS(=O)(=O)OCCCO

Atoms in the order of the SMILES: C5, O12, S16, O14, O6, O19, C18, C17, C1, O11